Calculated enthalpies of isomers of C5H7NO (isolated molecules, 298.15 K, ±0.7 kJ/mol)

{"isomer": "C=C/C=N/[C@@H]1CO1", "delta_h_relative_to_the_lowest_isomer_listed_kj_per_mol": 0.0}
{"isomer": "C=C/C=N\\[C@@H]1CO1", "delta_h_relative_to_the_lowest_isomer_listed_kj_per_mol": 17.1}